Computed geometry (gas phase, Å, at the energy minimum):

c1ccc(O[C@@H]2CCC[C@H]3CCCC[C@@H]3CN2)cc1, C17H25NO

44
C17H25NO
C 0.148 -1.559 -3.599
C 2.154 -0.186 -0.055
O 1.139 -1.818 -1.384
H -1.440 1.838 0.681
H -2.812 1.190 4.132
C 1.307 2.157 0.716
H -1.795 -0.449 -0.109
H -0.332 -0.996 0.662
H 3.078 -0.712 -0.298
C 1.214 -0.378 -1.225
C 2.475 1.264 0.286
H -2.802 0.142 1.874
H -0.767 -1.585 -5.532
C 0.046 2.628 2.829
H -0.424 3.479 2.323
C -0.874 2.129 3.934
H 1.660 0.040 -2.130
N -0.056 0.240 -1.029
H 0.880 0.738 2.296
C -0.792 -0.128 0.181
H -0.761 -5.309 -3.426
H 1.736 -0.698 0.813
H -0.370 1.331 4.489
H -1.398 -0.343 2.808
H -1.365 -3.985 -5.438
C 0.144 -3.660 -2.416
H 0.983 2.997 3.253
H 0.721 2.448 -0.154
C -1.871 0.512 2.311
H -1.079 2.930 4.645
C 0.479 -2.305 -2.468
C -2.169 1.588 3.346
H 0.410 -4.222 -1.532
H 0.409 -0.514 -3.679
H 1.744 3.074 1.120
H 3.207 1.244 1.097
C -0.946 1.004 1.197
C 0.366 1.560 1.778
H 2.978 1.732 -0.565
H -0.634 0.129 -1.847
C -0.515 -2.174 -4.661
C -0.850 -3.518 -4.611
C -0.511 -4.259 -3.480
H -2.717 2.406 2.868

Rotational constants (GHz): 0.847, 0.180, 0.162

c1ccc(O[C@@H]2CCC[C@H]3CCCC[C@H]3CN2)cc1, C17H25NO

44
C17H25NO
H 3.541 -0.091 -0.706
H 3.255 0.782 1.326
H 1.894 0.821 -3.710
H -0.237 -1.237 2.597
C 0.139 -1.502 -2.189
C -3.617 2.500 2.604
H 1.738 1.454 0.809
C -0.592 0.163 -0.434
H 1.999 -1.357 1.946
C 0.079 -0.468 1.888
C -2.665 -0.115 2.663
H 2.275 -1.237 -0.352
C 1.683 0.434 -1.604
C -2.263 2.253 2.441
H 1.649 1.516 -1.436
C 2.325 -1.252 -3.394
C -4.509 1.446 2.791
C 2.384 0.205 -2.948
H 0.828 -2.760 -3.802
H -0.241 0.573 -2.472
H -1.267 -1.382 0.707
C -4.024 0.147 2.821
H -3.978 3.518 2.580
H 0.555 -2.162 -1.426
C -1.778 0.944 2.471
C 1.588 -0.346 1.984
H 1.804 0.053 2.977
H -0.914 -1.778 -2.295
H -1.558 3.058 2.292
C 0.876 -1.711 -3.507
H -4.704 -0.681 2.972
H 0.381 -1.135 -4.296
H -0.378 1.149 -0.018
H -2.313 -1.135 2.712
N -0.410 -0.866 0.599
H -5.565 1.639 2.912
H 2.838 -1.370 -4.350
H 2.852 -1.882 -2.673
H 3.419 0.545 -2.882
C 2.277 0.511 0.926
H -1.649 0.176 -0.712
C 2.484 -0.170 -0.443
O -0.431 0.806 2.334
C 0.230 -0.055 -1.705

Rotational constants (GHz): 0.806, 0.200, 0.184

CC(=O)C[Si@@](C)(CC#N)[C@@H]1CCC[C@H]2CCN[C@H]21, C14H24N2OSi

42
C14H24N2OSi
H -0.984 -0.093 -0.259
O -0.707 -0.872 -2.603
C -2.158 -1.935 1.331
H 1.402 -1.681 -1.270
H 1.196 3.056 -0.521
C 2.447 2.475 -2.085
N 0.273 -1.972 1.072
H 0.626 -2.535 1.836
H -2.780 -2.663 1.848
H 0.375 2.339 -1.905
H 1.517 -0.815 -4.661
C 1.263 2.267 -1.272
Si 1.319 0.559 -0.421
H 2.518 -0.652 -2.215
C 0.455 -0.590 -2.835
H -1.052 2.364 0.226
C -0.150 -0.680 1.626
C 1.518 -0.726 -1.786
H -2.976 0.924 0.759
H 2.951 -0.461 1.114
C 0.882 -0.068 -4.182
H 3.707 0.804 0.137
N 3.407 2.564 -2.727
H -2.799 -1.395 0.634
H -0.349 2.062 1.806
H -1.785 0.749 3.559
H 2.699 1.241 1.517
C -0.978 -2.598 0.576
H 0.013 0.125 -4.802
H -1.259 -1.527 3.235
C -0.967 1.618 1.017
H -3.279 0.003 3.032
C -2.353 1.304 1.573
H -1.061 -2.424 -0.496
C -2.277 0.280 2.701
C 2.808 0.534 0.693
H 1.489 0.831 -4.074
H 0.601 -0.322 2.336
C -1.487 -0.970 2.320
C -0.307 0.339 0.490
H -0.928 -3.673 0.737
H -2.832 2.213 1.939

Rotational constants (GHz): 0.602, 0.276, 0.243

CCC(=O)C(=O)P(C)C, C6H11O2P

20
C6H11O2P
C -1.926 1.520 0.289
H -0.563 1.564 -3.255
H 2.232 -0.515 0.921
H -1.864 2.575 -2.617
C 1.630 -2.323 1.974
P -1.540 0.609 -1.262
C 0.254 -0.969 0.366
H -2.786 2.158 0.089
O 1.121 0.140 -1.557
C -0.994 1.979 -2.346
H -1.099 2.146 0.623
C 1.633 -1.414 0.760
H -2.192 0.812 1.069
H 2.645 -2.617 2.231
C 0.145 -0.045 -0.859
H 1.048 -3.222 1.783
H 2.081 -1.892 -0.114
H 1.186 -1.824 2.832
O -0.760 -1.296 0.942
H -0.250 2.614 -1.866

Rotational constants (GHz): 2.707, 0.814, 0.679

CC(=O)Nc1cc(Cl)cc(C(C)=O)c1, C10H10ClNO2

24
C10H10ClNO2
H -2.264 -4.710 0.899
H 1.650 4.116 0.409
H 0.257 -2.313 0.858
Cl -2.612 2.267 -1.726
H -2.442 -0.413 -0.828
H 3.390 3.806 0.205
N -0.559 -1.944 0.401
C -0.138 2.091 -0.683
H -0.707 -4.225 1.606
C -1.600 -2.820 0.212
C 2.204 2.049 0.270
C -1.513 0.085 -0.611
O -2.646 -2.515 -0.323
C 0.895 1.397 -0.053
H -0.038 3.127 -0.966
C -1.321 1.418 -0.947
C 2.393 3.498 -0.094
C -0.468 -0.598 0.019
H -0.793 -4.770 -0.074
H 1.549 -0.447 0.781
H 2.270 3.641 -1.167
C -1.318 -4.218 0.705
O 3.086 1.415 0.814
C 0.727 0.062 0.294

Rotational constants (GHz): 0.737, 0.393, 0.257

CCc1cncc(Cl)c1, C7H8ClN

17
C7H8ClN
H -2.672 -0.162 -2.132
C 0.177 -0.765 1.000
H 3.432 0.031 1.475
C 0.851 1.233 -0.101
H -1.748 1.522 -0.539
H -0.958 0.111 -2.452
H -0.557 -1.512 1.271
C -1.533 0.463 -0.394
C 2.415 0.102 1.115
Cl 1.946 -2.176 2.486
H 0.629 2.094 -0.722
N 2.106 1.141 0.341
H -2.269 0.084 0.317
C -1.670 -0.276 -1.724
C 1.478 -0.863 1.465
C -0.157 0.314 0.189
H -1.471 -1.340 -1.597

Rotational constants (GHz): 2.562, 0.860, 0.680